Distorted molecules, calculated forces (kJ/mol/Å, ±0.9) and positions (Å). Atoms in the order of the SMILES, hydrogens last

## C=CC[C@H](C=C)OC/C=C/C=O

Energy above the relaxed shape: 116.8 kJ/mol

atom Fx Fy Fz x y z
C1 57.8 -18.8 3.2 1.475 2.604 2.914
C2 121.9 99.9 18.8 1.554 1.343 2.454
C3 -34.9 -263.9 -18.1 0.424 0.680 1.778
C4 -99.5 -127.0 -2.9 0.785 0.246 0.322
C5 -368.8 1.1 114.7 1.027 1.436 -0.559
C6 103.7 149.5 -132.4 2.104 1.632 -1.248
O7 50.0 196.7 130.8 -0.370 -0.635 -0.117
C8 627.7 77.7 99.5 -0.218 -1.254 -1.345
C9 -494.5 -75.6 -39.4 -1.282 -2.059 -1.701
C10 -48.7 -36.1 -61.5 -2.463 -2.027 -1.000
C11 525.8 62.7 -165.0 -3.686 -2.787 -1.503
O12 -388.0 -8.9 216.3 -4.711 -2.887 -0.976
H13 -43.2 -26.0 -28.7 2.329 3.090 3.405
H14 1.5 -16.0 16.7 0.579 3.201 2.778
H15 -133.8 31.7 10.9 2.563 0.836 2.481
H16 12.5 66.5 -25.6 -0.519 1.214 1.799
H17 61.9 77.0 -77.4 0.128 -0.258 2.357
H18 -24.8 26.9 36.5 1.674 -0.414 0.267
H19 104.7 -50.0 -6.9 0.143 2.131 -0.582
H20 19.7 -101.1 46.0 2.214 2.560 -1.855
H21 83.5 -20.9 -29.0 2.865 0.895 -1.165
H22 -58.7 -20.4 -17.4 0.139 -0.527 -2.097
H23 -143.8 74.1 -42.1 0.761 -1.926 -1.231
H24 18.4 -30.7 39.3 -1.288 -2.499 -2.700
H25 54.0 -42.5 -32.9 -2.652 -1.411 -0.110
H26 -4.4 -26.1 -53.7 -3.466 -3.292 -2.450

## CC/C=C/C=C/C=C/CCO

Energy above the relaxed shape: 976.9 kJ/mol

atom Fx Fy Fz x y z
C1 1131.2 -364.8 -922.1 2.070 0.385 5.138
C2 598.3 -666.4 176.1 2.024 1.280 3.792
C3 -820.0 -41.7 -291.4 1.049 0.871 2.915
C4 40.5 258.4 539.4 1.051 0.368 1.606
C5 -482.3 -203.8 65.8 0.070 0.291 0.692
C6 -515.7 248.3 338.9 0.218 -0.312 -0.528
C7 -92.6 -240.7 -945.0 -0.923 -0.532 -1.196
C8 884.2 53.0 928.8 -0.951 -0.895 -2.860
C9 -504.1 457.4 95.8 -1.982 -1.473 -3.563
C10 698.3 121.4 74.3 -2.156 -0.374 -4.608
O11 -3.4 9.2 196.8 -2.329 0.983 -4.304
H12 -83.5 278.5 92.3 2.257 -0.801 4.701
H13 4.5 131.6 -53.3 2.955 0.322 5.793
H14 -1120.4 -73.1 745.0 1.371 0.288 5.653
H15 -21.2 564.8 124.2 2.016 2.144 4.222
H16 -204.4 149.2 22.8 3.108 0.938 3.416
H17 336.8 -59.2 -61.2 -0.179 1.096 3.270
H18 428.8 -66.7 -195.3 1.989 0.389 1.300
H19 206.9 73.6 -59.1 -1.040 0.243 1.081
H20 617.9 -113.3 -287.1 1.106 -0.411 -0.838
H21 -182.4 56.4 194.9 -1.938 -0.451 -1.060
H22 -387.7 33.9 -86.0 0.347 -1.078 -2.969
H23 73.9 -375.7 -185.7 -1.887 -2.351 -4.007
H24 102.3 -33.5 -48.2 -2.938 -1.456 -2.937
H25 -472.2 -145.8 -477.1 -2.661 -0.564 -5.391
H26 -166.1 0.3 128.5 -1.083 -0.425 -5.200
H27 -67.7 -51.5 -111.9 -1.771 1.218 -3.515

## C/N=C(\C#N)Cc1ccc(C(F)(F)F)cc1

Energy above the relaxed shape: 345.5 kJ/mol

atom Fx Fy Fz x y z
C1 -389.3 -249.8 30.3 0.922 -0.689 4.077
N2 152.0 -63.9 -97.5 -0.260 -0.703 3.127
C3 54.1 -141.3 -111.9 -0.081 -1.249 1.985
C4 -1629.9 844.2 514.6 1.239 -1.931 1.520
N5 1476.6 -733.6 -416.6 2.156 -2.379 1.273
C6 330.4 282.6 249.2 -1.201 -1.381 0.862
C7 -88.7 206.9 -23.8 -0.785 -0.488 -0.216
C8 -135.0 -233.2 532.6 -0.952 0.915 -0.139
C9 145.0 754.8 -392.3 -0.609 1.682 -1.125
C10 73.8 -369.2 102.1 -0.083 1.313 -2.358
C11 450.3 -90.4 466.2 0.241 2.162 -3.574
F12 -381.7 144.4 -324.9 -0.788 2.437 -4.179
F13 -74.8 11.4 4.8 1.174 1.596 -4.369
F14 -42.4 -14.7 -68.7 0.833 3.308 -3.087
C15 135.9 233.3 -805.6 0.158 -0.086 -2.324
C16 -12.0 -667.5 280.2 -0.248 -0.891 -1.396
H17 111.0 63.0 -77.2 0.442 -1.205 4.970
H18 89.0 -55.7 -47.8 1.792 -1.179 3.742
H19 68.4 262.5 80.0 1.049 0.296 4.286
H20 -226.5 58.1 78.7 -2.007 -1.008 1.375
H21 -36.2 -321.2 -91.8 -1.283 -2.344 0.588
H22 36.0 -83.0 -154.4 -1.290 1.395 0.847
H23 -56.0 -204.9 45.4 -0.602 2.850 -1.051
H24 -11.5 118.6 218.0 0.454 -0.605 -3.349
H25 -38.4 248.5 10.1 -0.069 -2.061 -1.519